Reaction thermochemistry (computed, isolated molecules, 298.15 K, from a machine-learned potential, ±2 kJ/mol)

reaction                                                                  heat of reaction (kJ/mol)
NCCC(=O)OCO ⇌ NCCC(=O)OC=O + hydrogen ([H][H])                            65
NCCC(=O)OCO + water (O) ⇌ NCCC(=O)O + OCO                                 14
NCCC(=O)OCO + methane (C) ⇌ CCC(=O)OCO + methylamine (CN)                 23
NCCC(=O)OCO + chlorine (ClCl) ⇌ NC(Cl)CC(=O)OCO + hydrogen chloride (Cl)  -144